Conformers, calculated (gas phase, atoms numbered as in the SMILES, hydrogens last, from a machine-learned potential, ±0.1 kcal/mol)

CSc1ccc(OP(=O)(O)O)o1

conformer	shape	energy above the lowest (kcal/mol)
1	C1-S2-C3-C4 -102°; C5-C6-O7-P8 144°; C6-O7-P8-O9 -52°; O7-P8-O10-H18 110°; O7-P8-O11-H19 -65°	0.00
2	C1-S2-C3-C4 -110°; C5-C6-O7-P8 -43°; C6-O7-P8-O9 57°; O7-P8-O10-H18 134°; O7-P8-O11-H19 53°	0.74
3	C1-S2-C3-C4 1°; C5-C6-O7-P8 42°; C6-O7-P8-O9 -55°; O7-P8-O10-H18 -143°; O7-P8-O11-H19 101°	1.84
4	C1-S2-C3-C4 114°; C5-C6-O7-P8 126°; C6-O7-P8-O9 -157°; O7-P8-O10-H18 144°; O7-P8-O11-H19 -95°	2.25

Oc1ccccc1O[C@H]1NCC[C@@H](F)N1

conformer	shape	energy above the lowest (kcal/mol)
1	H16-O1-C2-C3 174°; C6-C7-O8-C9 -122°; C7-O8-C9-N10 142°; O8 on C9 equatorial; F14 on C13 equatorial; hydrogen bond O1-H···N15 1.81 Å	0.00
2	H16-O1-C2-C3 173°; C6-C7-O8-C9 -122°; C7-O8-C9-N10 -94°; O8 on C9 equatorial; F14 on C13 equatorial; hydrogen bond O1-H···N10 1.77 Å	1.36
3	H16-O1-C2-C3 178°; C6-C7-O8-C9 25°; C7-O8-C9-N10 155°; O8 on C9 equatorial; F14 on C13 equatorial	2.04
4	H16-O1-C2-C3 169°; C6-C7-O8-C9 -110°; C7-O8-C9-N10 140°; hydrogen bond O1-H···N15 1.91 Å	2.11
5	H16-O1-C2-C3 170°; C6-C7-O8-C9 -90°; C7-O8-C9-N10 -67°; O8 on C9 equatorial; F14 on C13 equatorial; hydrogen bond O1-H···N10 2.26 Å	3.62

C=C(C)CSCCCO

conformer	shape	energy above the lowest (kcal/mol)
1	C1-C2-C4-S5 -111°; C2-C4-S5-C6 70°; C4-S5-C6-C7 -132°; S5-C6-C7-C8 66°; C6-C7-C8-O9 61°	0.00
2	C1-C2-C4-S5 113°; C2-C4-S5-C6 -63°; C4-S5-C6-C7 -63°; S5-C6-C7-C8 -46°; C6-C7-C8-O9 -51°	0.29
3	C1-C2-C4-S5 -110°; C2-C4-S5-C6 67°; C4-S5-C6-C7 97°; S5-C6-C7-C8 -61°; C6-C7-C8-O9 -57°	0.47
4	C1-C2-C4-S5 -110°; C2-C4-S5-C6 67°; C4-S5-C6-C7 171°; S5-C6-C7-C8 -69°; C6-C7-C8-O9 76°	0.92
5	C1-C2-C4-S5 -112°; C2-C4-S5-C6 61°; C4-S5-C6-C7 68°; S5-C6-C7-C8 63°; C6-C7-C8-O9 177°	1.33

NC[C@H](S)COC(F)(F)F

conformer	shape	energy above the lowest (kcal/mol)
1	H11-N1-C2-C3 -153°; N1-C2-C3-S4 65°; C2-C3-S4-H16 -47°; C2-C3-C5-O6 -56°; C3-C5-O6-C7 176°	0.00
2	H11-N1-C2-C3 -175°; N1-C2-C3-S4 -64°; C2-C3-S4-H16 -61°; C2-C3-C5-O6 -61°; C3-C5-O6-C7 180°	1.07
3	H11-N1-C2-C3 -61°; N1-C2-C3-S4 -60°; C2-C3-S4-H16 -68°; C2-C3-C5-O6 62°; C3-C5-O6-C7 176°	1.47
4	H11-N1-C2-C3 67°; N1-C2-C3-S4 -64°; C2-C3-S4-H16 -62°; C2-C3-C5-O6 -57°; C3-C5-O6-C7 -99°	1.50
5	H11-N1-C2-C3 168°; N1-C2-C3-S4 -62°; C2-C3-S4-H16 38°; C2-C3-C5-O6 -66°; C3-C5-O6-C7 -172°	1.79

CC(=O)C/C=C/CCF

conformer	shape	energy above the lowest (kcal/mol)
1	C1-C2-C4-C5 168°; C2-C4-C5-C6 -126°; C5-C6-C7-C8 -117°; C6-C7-C8-F9 -62°	0.00
2	C1-C2-C4-C5 87°; C2-C4-C5-C6 -115°; C5-C6-C7-C8 -120°; C6-C7-C8-F9 -62°	0.06
3	C1-C2-C4-C5 -86°; C2-C4-C5-C6 114°; C5-C6-C7-C8 -120°; C6-C7-C8-F9 -62°	0.13
4	C1-C2-C4-C5 174°; C2-C4-C5-C6 -124°; C5-C6-C7-C8 -111°; C6-C7-C8-F9 -175°	0.24
5	C1-C2-C4-C5 -173°; C2-C4-C5-C6 126°; C5-C6-C7-C8 -121°; C6-C7-C8-F9 64°	0.51

CC(=O)C/C=C\CCF

conformer	shape	energy above the lowest (kcal/mol)
1	C1-C2-C4-C5 -78°; C2-C4-C5-C6 -78°; C5-C6-C7-C8 112°; C6-C7-C8-F9 62°	0.00
2	C1-C2-C4-C5 -88°; C2-C4-C5-C6 123°; C5-C6-C7-C8 -112°; C6-C7-C8-F9 67°	0.19
3	C1-C2-C4-C5 134°; C2-C4-C5-C6 -123°; C5-C6-C7-C8 91°; C6-C7-C8-F9 -67°	0.41
4	C1-C2-C4-C5 -72°; C2-C4-C5-C6 -78°; C5-C6-C7-C8 -124°; C6-C7-C8-F9 -60°	0.76